## Bonds broken and formed (computed, gas phase, 298.15 K, bond dissociation enthalpies in kJ/mol, from a machine-learned potential, ±2 kJ/mol)

CC(O)c1ccccc1 + water, O → CC(O)c1ccc(O)cc1 + hydrogen, [H][H]; broken C-H in CC(O)c1ccccc1 472.2, O-H in water, O 496.4; formed C-O in CC(O)c1ccc(O)cc1 466.5, H-H in hydrogen, [H][H] 435.4; ΔH 968.6 - 901.9 = 66.7 kJ/mol

CCC(O)CC(F)(F)F + hydrogen sulfide, S → FC(F)(F)CS + 1-propanol, CCCO; broken C-C in CCC(O)CC(F)(F)F 376.9, S-H in hydrogen sulfide, S 380.5; formed C-S in FC(F)(F)CS 315.7, C-H in 1-propanol, CCCO 397.7; ΔH 757.4 - 713.4 = 44.0 kJ/mol